Calculated positions (Å) and forces (eV/Å, ±0.009), distorted molecules. Atoms in the order of the SMILES, hydrogens last

COCC(=O)O[C@@H](C)CC(F)(F)F

Energy above the relaxed shape: 5.97 eV

Positions:
C1 0.95 -2.64 -2.81
O2 -0.47 -2.23 -2.62
C3 -0.79 -1.84 -1.37
C4 -0.30 -0.25 -1.04
O5 0.40 0.39 -1.81
O6 -0.50 0.25 0.18
C7 -0.26 1.26 0.58
C8 -1.11 2.37 0.25
C9 0.03 1.25 2.19
C10 1.18 0.53 2.65
F11 2.16 0.97 2.11
F12 1.23 0.41 3.90
F13 1.07 -0.82 2.19
H14 0.83 -2.92 -3.76
H15 1.51 -1.67 -2.51
H16 1.09 -3.42 -1.99
H17 -0.48 -2.41 -0.50
H18 -1.84 -1.73 -1.14
H19 0.74 1.43 0.09
H20 -0.83 3.44 0.56
H21 -2.14 2.24 0.64
H22 -1.23 2.55 -0.79
H23 0.09 2.34 2.56
H24 -0.97 0.87 2.53

Forces:
C1 -1.71 2.78 6.33
O2 0.29 -0.31 -0.01
C3 -0.45 3.78 1.92
C4 2.39 -1.08 -2.41
O5 -1.18 -0.81 0.42
O6 -9.11 -23.13 -6.50
C7 10.96 18.92 8.32
C8 -2.68 4.06 0.49
C9 -4.78 2.99 -1.60
C10 -5.58 -4.77 -2.11
F11 7.05 2.68 -2.16
F12 1.00 0.12 4.52
F13 0.03 0.45 0.19
H14 1.02 -1.28 -3.52
H15 -0.22 -1.94 -1.18
H16 0.47 0.64 -1.60
H17 1.03 -0.65 0.14
H18 -0.49 -0.31 -0.92
H19 0.31 1.88 0.79
H20 0.17 -1.79 0.23
H21 0.26 -0.11 0.04
H22 0.01 -0.53 -1.29
H23 0.07 -1.58 -0.57
H24 1.13 -0.02 0.46

OCc1cc(-c2ccc(C(F)(F)F)cc2)n[nH]1

Energy above the relaxed shape: 8.86 eV

Positions:
O1 -5.08 -0.04 2.15
C2 -4.53 -0.08 0.78
C3 -3.04 0.29 0.64
C4 -2.18 -0.29 -0.24
C5 -1.00 0.19 0.28
C6 0.64 0.11 -0.11
C7 0.83 -0.66 -1.12
C8 2.08 -0.79 -1.58
C9 3.20 -0.25 -0.90
C10 4.46 -0.40 -1.40
F11 5.35 -1.00 -0.23
F12 4.81 -1.11 -2.32
F13 5.14 0.66 -1.72
C14 2.80 0.76 0.09
C15 1.48 1.00 0.41
N16 -1.01 1.27 1.54
N17 -2.57 1.03 1.46
H18 -4.59 -0.73 2.52
H19 -4.84 -0.94 0.07
H20 -5.01 0.81 0.14
H21 -2.20 -1.25 -0.80
H22 0.22 -1.39 -1.48
H23 2.42 -1.68 -2.31
H24 3.74 1.45 0.37
H25 1.30 1.65 1.07
H26 -2.97 1.63 2.22

Forces:
O1 0.46 0.79 -3.34
C2 -1.77 2.51 -2.59
C3 -7.29 -5.74 -3.22
C4 2.69 -1.63 -0.18
C5 7.72 4.09 2.93
C6 -9.20 1.65 2.77
C7 2.28 -2.19 -2.57
C8 5.48 -3.91 -1.93
C9 -7.28 2.61 1.66
C10 6.59 1.20 4.98
F11 -1.88 1.09 -1.44
F12 -0.73 -6.53 -5.38
F13 0.28 4.13 1.17
C14 4.90 0.76 -1.65
C15 4.47 -4.16 -3.47
N16 -5.48 -5.35 -5.83
N17 6.13 8.29 8.65
H18 0.71 -1.43 1.43
H19 0.74 0.69 1.87
H20 0.38 -1.53 1.77
H21 -0.55 1.48 0.35
H22 -2.50 -1.29 -0.86
H23 -1.33 2.28 1.20
H24 -2.57 -1.54 0.04
H25 -1.94 5.03 4.93
H26 -0.31 -1.29 -1.32

O=CC(O)(O)CO

Energy above the relaxed shape: 0.26 eV

Positions:
O1 0.57 1.56 -1.62
C2 0.87 0.57 -0.99
C3 -0.19 -0.26 -0.27
O4 -1.41 0.41 -0.35
O5 -0.24 -1.52 -0.89
C6 0.25 -0.53 1.19
O7 0.35 0.74 1.84
H8 1.90 0.19 -0.94
H9 -1.27 1.15 -0.95
H10 -0.77 -1.44 -1.68
H11 1.12 -1.03 1.24
H12 -0.61 -1.10 1.63
H13 -0.49 1.21 1.79

Forces:
O1 0.02 0.03 -0.01
C2 -0.10 0.02 -0.07
C3 0.69 -0.35 0.27
O4 0.19 -0.22 0.31
O5 -0.09 0.00 -0.12
C6 -5.67 2.97 -0.20
O7 0.81 -0.55 0.01
H8 0.01 0.00 0.00
H9 0.05 0.02 0.02
H10 0.02 -0.03 -0.01
H11 3.19 -1.64 0.25
H12 0.96 0.11 -0.28
H13 -0.09 -0.34 -0.19

C#C[C@@H](O)CC(=O)CCOC

Energy above the relaxed shape: 0.43 eV

Positions:
C1 -4.16 1.41 0.66
C2 -3.29 0.94 -0.03
C3 -2.20 0.37 -0.82
O4 -2.43 0.68 -2.19
C5 -0.86 0.92 -0.35
C6 0.30 0.32 -1.09
O7 0.13 -0.52 -2.12
C8 1.69 0.68 -0.62
C9 2.28 -0.51 0.13
O10 1.45 -0.77 1.24
C11 1.90 -1.89 1.97
H12 -4.94 1.83 1.25
H13 -2.20 -0.71 -0.69
H14 -1.75 0.20 -2.67
H15 -0.84 2.01 -0.48
H16 -0.71 0.72 0.72
H17 1.67 1.55 0.04
H18 2.31 0.89 -1.49
H19 2.32 -1.38 -0.53
H20 3.30 -0.28 0.47
H21 1.21 -2.03 2.80
H22 1.91 -2.79 1.35
H23 2.90 -1.71 2.37

Forces:
C1 -0.03 0.03 0.04
C2 0.01 0.01 0.00
C3 -0.03 0.02 -0.10
O4 -0.03 0.02 0.10
C5 0.06 -0.31 -0.34
C6 -0.71 -3.32 -4.06
O7 0.79 3.93 4.75
C8 -0.19 -0.22 -0.35
C9 0.03 -0.11 0.03
O10 0.00 0.03 -0.01
C11 0.00 -0.02 0.02
H12 0.02 -0.01 -0.02
H13 0.01 0.00 0.01
H14 0.07 -0.05 -0.01
H15 0.03 -0.01 -0.02
H16 0.04 -0.02 -0.02
H17 -0.08 -0.01 -0.02
H18 0.01 -0.01 0.02
H19 0.00 0.03 0.00
H20 -0.01 0.02 -0.01
H21 0.01 0.01 -0.02
H22 0.00 0.01 0.00
H23 -0.01 0.00 0.00